**Bond strengths, calculated (gas phase, 298.15 K, ±0.5 kcal/mol)**

C=CCOC(=O)C=Cc1ccc(OC)cc1:

| bond | radicals formed | bond dissociation enthalpy (kcal/mol) |
| --- | --- | --- |
| C-C | vinyl radical, [CH]=C + [CH2]OC(=O)C=Cc1ccc(OC)cc1 | 98.7 |
| C-O | allyl radical, [CH2]C=C + COc1ccc(C=CC([O])=O)cc1 | 73.6 |
| C-O | C=CC[O] + COc1ccc(C=C[C]=O)cc1 | 99.2 |
| C-C | C=CCO[C]=O + [CH]=Cc1ccc(OC)cc1 | 107.0 |
| C-C | [CH]=CC(=O)OCC=C + COc1cc[c]cc1 | 120.6 |
| C-O | C=CCOC(=O)C=Cc1cc[c]cc1 + methoxy radical, C[O] | 102.7 |
| C-O | C=CCOC(=O)C=Cc1ccc([O])cc1 + methyl radical, [CH3] | 62.7 |
| C-H | [CH]=CCOC(=O)C=Cc1ccc(OC)cc1 + hydrogen atom, [H] | 111.6 |
| C-H | C=[C]COC(=O)C=Cc1ccc(OC)cc1 + hydrogen atom, [H] | 109.7 |
| C-H | C=C[CH]OC(=O)C=Cc1ccc(OC)cc1 + hydrogen atom, [H] | 82.7 |
| C-H | C=CCOC(=O)[C]=Cc1ccc(OC)cc1 + hydrogen atom, [H] | 112.4 |
| C-H | C=CCOC(=O)C=[C]c1ccc(OC)cc1 + hydrogen atom, [H] | 106.0 |
| C-H | C=CCOC(=O)C=Cc1[c]cc(OC)cc1 + hydrogen atom, [H] | 112.3 |
| C-H | C=CCOC(=O)C=Cc1c[c]c(OC)cc1 + hydrogen atom, [H] | 112.8 |
| C-H | [CH2]Oc1ccc(C=CC(=O)OCC=C)cc1 + hydrogen atom, [H] | 97.9 |

CC#CCOC(=O)C=CCC(C)=O:

| bond | radicals formed | bond dissociation enthalpy (kcal/mol) |
| --- | --- | --- |
| C-C | methyl radical, [CH3] + [C]#CCOC(=O)C=CCC(C)=O | 126.5 |
| C-C | [C]#CC + [CH2]OC(=O)C=CCC(C)=O | 120.8 |
| C-O | [CH2]C#CC + CC(=O)CC=CC([O])=O | 74.8 |
| C-O | CC#CC[O] + CC(=O)CC=C[C]=O | 99.2 |
| C-C | CC#CCO[C]=O + [CH]=CCC(C)=O | 105.6 |
| C-C | [CH]=CC(=O)OCC#CC + [CH2]C(C)=O | 96.3 |
| C-C | [CH2]C=CC(=O)OCC#CC + acetyl radical, C[C]=O | 66.0 |
| C-C | CC#CCOC(=O)C=CC[C]=O + methyl radical, [CH3] | 84.6 |
| C-H | [CH2]C#CCOC(=O)C=CCC(C)=O + hydrogen atom, [H] | 91.5 |
| C-H | CC#C[CH]OC(=O)C=CCC(C)=O + hydrogen atom, [H] | 86.9 |
| C-H | CC#CCOC(=O)[C]=CCC(C)=O + hydrogen atom, [H] | 113.0 |
| C-H | CC#CCOC(=O)C=[C]CC(C)=O + hydrogen atom, [H] | 108.4 |
| C-H | CC#CCOC(=O)C=C[CH]C(C)=O + hydrogen atom, [H] | 80.3 |
| C-H | [CH2]C(=O)CC=CC(=O)OCC#CC + hydrogen atom, [H] | 96.4 |

CC#CCOC(=O)C=CCl:

| bond | radicals formed | bond dissociation enthalpy (kcal/mol) |
| --- | --- | --- |
| C-C | methyl radical, [CH3] + [C]#CCOC(=O)C=CCl | 126.9 |
| C-C | [C]#CC + [CH2]OC(=O)C=CCl | 120.8 |
| C-O | [CH2]C#CC + [O]C(=O)C=CCl | 76.2 |
| C-O | CC#CC[O] + O=[C]C=CCl | 99.8 |
| C-C | CC#CCO[C]=O + [CH]=CCl | 105.8 |
| C-Cl | [CH]=CC(=O)OCC#CC + chlorine atom, [Cl] | 95.8 |
| C-H | [CH2]C#CCOC(=O)C=CCl + hydrogen atom, [H] | 91.5 |
| C-H | CC#C[CH]OC(=O)C=CCl + hydrogen atom, [H] | 87.1 |
| C-H | CC#CCOC(=O)[C]=CCl + hydrogen atom, [H] | 114.8 |
| C-H | CC#CCOC(=O)C=[C]Cl + hydrogen atom, [H] | 109.9 |

CC#CCOC(=O)C=COC:

| bond | radicals formed | bond dissociation enthalpy (kcal/mol) |
| --- | --- | --- |
| C-C | methyl radical, [CH3] + [C]#CCOC(=O)C=COC | 126.4 |
| C-C | [C]#CC + [CH2]OC(=O)C=COC | 120.5 |
| C-O | [CH2]C#CC + COC=CC([O])=O | 74.8 |
| C-O | CC#CC[O] + COC=C[C]=O | 98.5 |
| C-C | CC#CCO[C]=O + [CH]=COC | 109.1 |
| C-O | [CH]=CC(=O)OCC#CC + methoxy radical, C[O] | 104.8 |
| C-O | CC#CCOC(=O)C=C[O] + methyl radical, [CH3] | 66.6 |
| C-H | [CH2]C#CCOC(=O)C=COC + hydrogen atom, [H] | 91.3 |
| C-H | CC#C[CH]OC(=O)C=COC + hydrogen atom, [H] | 86.8 |
| C-H | CC#CCOC(=O)[C]=COC + hydrogen atom, [H] | 114.2 |
| C-H | CC#CCOC(=O)C=[C]OC + hydrogen atom, [H] | 112.2 |
| C-H | [CH2]OC=CC(=O)OCC#CC + hydrogen atom, [H] | 99.7 |